## Reaction thermochemistry (calculated, isolated molecules, 298.15 K, ±0.6 kcal/mol)

reaction: type | heat of reaction (kcal/mol) | ΔG (kcal/mol)
CCOCOCCCO + methane, C = 1-propanol, CCCO + CCOCOC: exchange of groups with methane | 7.3 | 4.3
CCOCOCCCO + chlorine, ClCl = CCOCOCCC(O)Cl + hydrogen chloride, Cl: chlorination of a saturated carbon | -36.4 | -34.8
CCOCOCCCO + chlorine, ClCl = CCOCOC(Cl)CCO + hydrogen chloride, Cl: chlorination of a saturated carbon | -32.0 | -31.7
CCOCOCCCO = CCOCOCCC=O + hydrogen, [H][H]: loss of hydrogen from the alcohol | 18.9 | 10.1
CCC#CCC(C)C + chlorine, ClCl = CCC#CC(Cl)C(C)C + hydrogen chloride, Cl: chlorination of a saturated carbon | -28.1 | -27.5
CCC#CCC(C)C + chlorine, ClCl = CC(C)CC#CCCCl + hydrogen chloride, Cl: chlorination of a saturated carbon | -28.5 | -27.9
CCC#CCC(C)C + methane, C = ethane, CC + CCC#CCCC: exchange of groups with methane | 4.7 | 3.6
CCC#CCC(C)C + hydrogen, [H][H] = CCC=CCC(C)C: hydrogenation of the C#C bond to C=C | -38.2 | -28.9
CSC1CCNC1 + hydrogen peroxide, OO = CS(=O)C1CCNC1 + water, O: oxidation of the sulfur atom with hydrogen peroxide | -53.3 | -51.5
CSC1CCNC1 + chlorine, ClCl = CSC1CCNC1Cl + hydrogen chloride, Cl: chlorination of a saturated carbon | -36.6 | -35.9
CSC1CCNC1 + chlorine, ClCl = CSC1CNC(Cl)C1 + hydrogen chloride, Cl: chlorination of a saturated carbon | -36.5 | -35.8
C1=CC(c2cccs2)C=CN1 + hydrogen, [H][H] = C1=CC(c2cccs2)CCN1: hydrogenation of the C=C bond | -23.2 | -13.8
C1=CC(c2cccs2)C=CN1 + hydrogen bromide, Br = BrC1CC(c2cccs2)C=CN1: addition of hydrogen bromide to the C=C bond | -16.2 | -4.8
C1=CC(c2cccs2)C=CN1 + nitric acid, O[N+](=O)[O-] = O=[N+]([O-])c1ccsc1C1C=CNC=C1 + water, O: nitration of the aromatic ring with nitric acid | -30.3 | -28.2
C1=CC(c2cccs2)C=CN1 + chlorine, ClCl = Clc1csc(C2C=CNC=C2)c1 + hydrogen chloride, Cl: chlorination of the aromatic ring | -28.2 | -27.8
CS(=O)(=O)C(O)C(=O)OCC1CC1 + water, O = CS(=O)(=O)C(O)C(=O)O + hydroxymethylcyclopropane, OCC1CC1: hydrolysis of the C(=O)-O bond | 5.4 | 3.9
CS(=O)(=O)C(O)C(=O)OCC1CC1 + hydrogen, [H][H] = CC(C)COC(=O)C(O)S(C)(=O)=O: opening of the three-membered ring with hydrogen | -38.2 | -30.0
CS(=O)(=O)C(O)C(=O)OCC1CC1 + methane, C = CC(O)S(C)(=O)=O + O=COCC1CC1: exchange of groups with methane | 4.1 | 1.5
CS(=O)(=O)C(O)C(=O)OCC1CC1 + methane, C = methylcyclopropane, CC1CC1 + COC(=O)C(O)S(C)(=O)=O: exchange of groups with methane | 6.6 | 3.8
O=C(OCCO)c1cccc(O)c1 + methane, C = Cc1cccc(O)c1 + O=COCCO: exchange of groups with methane | 10.5 | 7.3
O=C(OCCO)c1cccc(O)c1 + methane, C = CCOC(=O)c1cccc(O)c1 + methanol, CO: exchange of groups with methane | 5.7 | 3.0
O=C(OCCO)c1cccc(O)c1 + chlorine, ClCl = O=C(OCC(O)Cl)c1cccc(O)c1 + hydrogen chloride, Cl: chlorination of a saturated carbon | -33.4 | -32.3
O=C(OCCO)c1cccc(O)c1 + water, O = O=C(O)c1cccc(O)c1 + ethylene glycol, OCCO: hydrolysis of the C(=O)-O bond | 3.9 | 1.8
CSC1CCCCC1c1ccccc1 + chlorine, ClCl = CSC1CCCCC1c1ccccc1Cl + hydrogen chloride, Cl: chlorination of the aromatic ring | -28.9 | -28.2
CSC1CCCCC1c1ccccc1 + nitric acid, O[N+](=O)[O-] = CSC1CCCCC1c1ccc([N+](=O)[O-])cc1 + water, O: nitration of the aromatic ring with nitric acid | -31.0 | -29.5
CSC1CCCCC1c1ccccc1 + chlorine, ClCl = CSC1CCCCC1c1ccc(Cl)cc1 + hydrogen chloride, Cl: chlorination of the aromatic ring | -28.9 | -28.1
CSC1CCCCC1c1ccccc1 + chlorine, ClCl = CSC1CCCC(Cl)C1c1ccccc1 + hydrogen chloride, Cl: chlorination of a saturated carbon | -31.3 | -30.5
C=CCCOCCC#N + methane, C = propene, C=CC + CCOCCC#N: exchange of groups with methane | 1.9 | -0.1
C=CCCOCCC#N + hydrogen, [H][H] = CCCCOCCC#N: hydrogenation of the C=C bond | -30.2 | -21.7
C=CCCOCCC#N + chlorine, ClCl = C=CCCOCC(Cl)C#N + hydrogen chloride, Cl: chlorination of a saturated carbon | -23.1 | -22.2
C=CCCOCCC#N + hydrogen bromide, Br = N#CCCOCCCCBr: addition of hydrogen bromide to the C=C bond | -17.0 | -5.0